**Calculated isomers (gas phase, 298.15 K)**

C8H15BrO (±0.2 kcal/mol):

isomer,ΔH relative to the lowest isomer listed (kcal/mol)
CC(C)(C)[C@@H]1C[C@@H](Br)CO1,0.0
CC(C)(C)[C@@H]1C[C@H](Br)CO1,0.0

C12H11N (±0.2 kcal/mol):

isomer,ΔH relative to the lowest isomer listed (kcal/mol)
C#CC/C=C/C(=C)c1ccncc1,0.0
C#CC/C=C\C(=C)c1ccncc1,2.0

C6H7NO3 (±0.2 kcal/mol):

isomer,ΔH relative to the lowest isomer listed (kcal/mol)
CO[C@@H]1C[C@@H](C#N)C(=O)O1,0.0
CO[C@@H]1C[C@H](C#N)C(=O)O1,2.0

C19H27N3O (±1 kcal/mol):

isomer,ΔH relative to the lowest isomer listed (kcal/mol)
C=CN1CCC[C@@H]2[C@H]3CCC[C@@H]3[C@@H](C(=O)c3cnc[nH]3)CC[C@@H]21,0.0
CCOc1cc(N)c(C)nc1CCCc1ccccc1CNC,0.2

C7H14OS2 (±0.2 kcal/mol):

isomer,ΔH relative to the lowest isomer listed (kcal/mol)
CSCO[C@@H]1CCC[C@@H]1S,0.0
CSCO[C@@H]1CCC[C@H]1S,0.2

C11H13NO6 (±0.8 kcal/mol):

isomer,ΔH relative to the lowest isomer listed (kcal/mol)
CC(=O)O[C@@H](O)[C@@H](O)Cc1ccc([N+](=O)[O-])cc1,0.0
COC(CC(=O)O)(OC)c1ccc([N+](=O)[O-])cc1,16.8